Bonds broken and formed (computed, gas phase, 298.15 K, bond dissociation enthalpies in kcal/mol, from a machine-learned potential, ±0.7 kcal/mol):

O=C(O)CNS(=O)(=O)c1cccc(C(=O)O)c1 + hydrogen sulfide, S → O=C(O)S + O=C(O)CNS(=O)(=O)c1ccccc1
Broken: C-C in O=C(O)CNS(=O)(=O)c1cccc(C(=O)O)c1 106.6, S-H in hydrogen sulfide, S 90.9
Formed: C-S in O=C(O)S 78.1, C-H in O=C(O)CNS(=O)(=O)c1ccccc1 113.2
ΔH = 197.5 - 191.3 = 6.2 kcal/mol